**Bond dissociation enthalpies of CCc1cccc(CS(C)=O)c1, calculated (gas phase, 298.15 K, machine-learned potential, ±0.5 kcal/mol)**

bond  radicals formed                                  bond dissociation enthalpy (kcal/mol)
C-C   methyl radical ([CH3]) + [CH2]c1cccc(CS(C)=O)c1  78.1
C-C   ethyl radical ([CH2]C) + CS(=O)Cc1c[c]ccc1       102.7
C-C   CCc1c[c]ccc1 + [CH2]S(C)=O                       104.4
C-S   [CH2]c1cccc(CC)c1 + C[S]=O                       43.7
C-S   CCc1cccc(C[S]=O)c1 + methyl radical ([CH3])      55.5
C-H   [CH2]Cc1cccc(CS(C)=O)c1 + hydrogen atom ([H])    102.0
C-H   C[CH]c1cccc(CS(C)=O)c1 + hydrogen atom ([H])     88.7
C-H   CCc1[c]ccc(CS(C)=O)c1 + hydrogen atom ([H])      112.7
C-H   CCc1c[c]cc(CS(C)=O)c1 + hydrogen atom ([H])      112.5
C-H   CCc1cc[c]c(CS(C)=O)c1 + hydrogen atom ([H])      112.8
C-H   CCc1cccc([CH]S(C)=O)c1 + hydrogen atom ([H])     91.5
C-H   [CH2]S(=O)Cc1cccc(CC)c1 + hydrogen atom ([H])    101.7
C-H   CCc1[c]c(CS(C)=O)ccc1 + hydrogen atom ([H])      113.2